**Acidities (calculated, isolated molecules, 298.15 K, machine-learned potential, ±0.02 eV)**

**C#Cc1cc(C=O)n[nH]1**

ion formed: atom | deprotonation enthalpy (eV)
C#Cc1cc(C=O)n[n-]1: N | 14.416
[C-]#Cc1cc(C=O)n[nH]1: C | 15.493

**C#Cc1cc(CN)n[nH]1**

C#Cc1cc(CN)n[n-]1: N | 14.883
[C-]#Cc1cc(CN)n[nH]1: C | 15.745
C#Cc1cc(C[NH-])n[nH]1: N | 16.990